Distorted molecules: calculated forces (kJ/mol/nm, ±9) and positions (nm); atoms in the order of the SMILES, hydrogens last

# C=C(C)CN(C=O)CC(N)=O

Energy above the relaxed shape: 40.5 kJ/mol

Forces:
C1 -245 1404 -2197
C2 -337 -2812 1174
C3 464 1970 809
C4 75 1271 188
N5 750 -43 -1452
C6 725 -1872 2326
O7 -1141 1799 -715
C8 -185 3189 -1357
C9 -543 -1564 -645
N10 -62 -582 1062
O11 294 429 610
H12 454 347 459
H13 -481 -787 100
H14 138 -315 -211
H15 -480 -1004 294
H16 150 -31 -281
H17 -109 19 -273
H18 -124 105 -29
H19 358 -325 -596
H20 -552 -1177 1120
H21 754 -776 510
H22 464 689 342
H23 -368 66 -1234

Positions:
C1 0.0240 -0.2516 0.1257
C2 0.0167 -0.1850 0.0057
C3 -0.0658 -0.2407 -0.1111
C4 0.0973 -0.0654 -0.0178
N5 0.0102 0.0497 -0.0482
C6 0.0204 0.1183 -0.1682
O7 -0.0357 0.2210 -0.1900
C8 -0.0783 0.0973 0.0543
C9 -0.0079 0.2098 0.1377
N10 0.0075 0.3282 0.0756
O11 0.0320 0.1814 0.2484
H12 0.0799 -0.2143 0.2078
H13 -0.0306 -0.3407 0.1408
H14 -0.1419 -0.1647 -0.1345
H15 -0.1143 -0.3303 -0.0844
H16 -0.0036 -0.2558 -0.1980
H17 0.1678 -0.0787 -0.0995
H18 0.1579 -0.0433 0.0706
H19 0.0898 0.0706 -0.2351
H20 -0.1025 0.0186 0.1177
H21 -0.1680 0.1449 0.0044
H22 0.0571 0.3976 0.1250
H23 -0.0170 0.3404 -0.0184

Bond to hydrogen, length, relaxed length, force on H away from its neighbour:
C1–H12 0.1061 0.1082 716
C1–H13 0.1056 0.1080 927
C3–H14 0.1101 0.1092 -268
C3–H15 0.1053 0.1086 1150
C3–H16 0.1079 0.1092 317
C4–H17 0.1087 0.1091 132
C4–H18 0.1094 0.1091 -71
C6–H19 0.1076 0.1098 746
C8–H20 0.1039 0.1086 1703
C8–H21 0.1131 0.1088 -1149
N10–H22 0.0986 0.1004 890
N10–H23 0.0979 0.1010 1285

# CCC[SiH2]S(C)(=O)=O

Energy above the relaxed shape: 26.5 kJ/mol

Forces:
C1 13 -17 10
C2 -33 5 21
C3 13 15 -40
Si4 19 -78 45
S5 -77 573 -261
C6 -1645 -3888 1660
O7 -263 356 -18
O8 120 -50 69
H9 1 -3 -7
H10 -5 -2 1
H11 -3 10 -6
H12 6 5 3
H13 15 -2 -17
H14 -1 4 -1
H15 3 -9 12
H16 9 -1 -12
H17 -10 16 8
H18 381 181 -1094
H19 564 2086 -843
H20 890 800 468

Positions:
C1 -0.2385 0.2194 0.0326
C2 -0.1027 0.1508 0.0307
C3 -0.1101 0.0089 0.0883
Si4 0.0536 -0.0777 0.0984
S5 0.1204 -0.0995 -0.1113
C6 0.2671 -0.1931 -0.1149
O7 0.1610 0.0299 -0.1610
O8 0.0159 -0.1720 -0.1802
H9 -0.3113 0.1628 -0.0255
H10 -0.2764 0.2278 0.1345
H11 -0.2325 0.3197 -0.0094
H12 -0.0310 0.2099 0.0881
H13 -0.0643 0.1469 -0.0712
H14 -0.1769 -0.0533 0.0281
H15 -0.1523 0.0114 0.1892
H16 0.1583 -0.0008 0.1680
H17 0.0466 -0.2153 0.1511
H18 0.2941 -0.2111 -0.2154
H19 0.2385 -0.3004 -0.0708
H20 0.3429 -0.1547 -0.0530

Bond to hydrogen, length, relaxed length, force on H away from its neighbour:
C1–H9 0.1090 0.1090 5
C1–H10 0.1090 0.1090 3
C1–H11 0.1089 0.1089 11
C2–H12 0.1092 0.1092 8
C2–H13 0.1090 0.1090 21
C3–H14 0.1093 0.1093 -1
C3–H15 0.1094 0.1094 10
Si4–H16 0.1474 0.1474 0
Si4–H17 0.1475 0.1475 -12
C6–H18 0.1056 0.1089 1108
C6–H19 0.1195 0.1087 -2319
C6–H20 0.1051 0.1087 1209

# COC/C(O)=C/C(=O)CP(C)C

Energy above the relaxed shape: 48.7 kJ/mol

Forces:
C1 227 -658 -2532
O2 786 255 473
C3 -1578 275 1150
C4 2987 -1531 -2029
O5 -1084 1006 1083
C6 -2141 14 932
C7 1422 832 -598
O8 -1308 -878 80
C9 -677 1145 1885
P10 -428 -406 -93
C11 1174 -1730 77
C12 -532 -84 -1071
H13 171 37 113
H14 62 -555 17
H15 -612 1124 1926
H16 108 189 -87
H17 -28 45 -307
H18 -207 -516 -305
H19 773 4 -338
H20 927 111 -809
H21 233 -844 -262
H22 -35 126 -774
H23 -1121 1462 133
H24 311 376 255
H25 471 498 103
H26 368 -176 802
H27 -269 -118 176

Positions:
C1 0.1882 -0.2179 -0.1608
O2 0.1174 -0.1579 -0.2703
C3 -0.0186 -0.1733 -0.2600
C4 -0.0909 -0.0757 -0.1592
O5 -0.2122 -0.1139 -0.1348
C6 -0.0228 0.0303 -0.1093
C7 -0.0970 0.1152 -0.0179
O8 -0.2137 0.0975 0.0142
C9 -0.0256 0.2313 0.0377
P10 0.0485 0.2012 0.2100
C11 -0.1036 0.1512 0.3044
C12 0.1234 0.0340 0.1875
H13 0.2929 -0.2014 -0.1814
H14 0.1670 -0.3235 -0.1621
H15 0.1608 -0.1816 -0.0684
H16 -0.0474 -0.2752 -0.2285
H17 -0.0634 -0.1554 -0.3568
H18 -0.2446 -0.0415 -0.0710
H19 0.0765 0.0531 -0.1361
H20 0.0535 0.2690 -0.0213
H21 -0.0929 0.3187 0.0574
H22 -0.0744 0.1164 0.4064
H23 -0.1636 0.2349 0.3187
H24 -0.1619 0.0723 0.2533
H25 0.0499 -0.0416 0.1516
H26 0.1609 -0.0002 0.2810
H27 0.2075 0.0415 0.1170

Bond to hydrogen, length, relaxed length, force on H away from its neighbour:
C1–H13 0.1080 0.1086 150
C1–H14 0.1077 0.1094 532
C1–H15 0.1030 0.1092 2287
C3–H16 0.1105 0.1096 -227
C3–H17 0.1082 0.1091 294
O5–H18 0.1018 0.0994 -492
C6–H19 0.1053 0.1078 815
C9–H20 0.1056 0.1091 1186
C9–H21 0.1121 0.1091 -844
C11–H22 0.1117 0.1091 -755
C11–H23 0.1040 0.1090 1842
C11–H24 0.1106 0.1089 -550
C12–H25 0.1114 0.1090 -682
C12–H26 0.1064 0.1090 891
C12–H27 0.1100 0.1090 -327

# CC(=O)OCC(=O)/C=C\O

Energy above the relaxed shape: 388.2 kJ/mol

Forces:
C1 394 -1050 -2362
C2 -508 -5145 -5512
O3 604 555 3141
O4 551 5636 1927
C5 1654 -2642 -1300
C6 2291 -15146 7176
O7 -156 978 -749
C8 -3485 19670 -7797
C9 2901 -3668 1039
O10 -1929 507 2001
H11 299 -80 1254
H12 -2526 322 719
H13 761 915 337
H14 -242 905 478
H15 -1414 663 383
H16 1945 -2901 -190
H17 -628 -410 441
H18 -514 895 -987

Positions:
C1 -0.0312 -0.3070 0.1064
C2 -0.0829 -0.1666 0.0691
O3 -0.1418 -0.1475 -0.0404
O4 -0.0241 -0.0883 0.1452
C5 -0.0540 0.0575 0.1109
C6 0.0243 0.0947 -0.0201
O7 0.1079 0.0061 -0.0571
C8 0.0169 0.2069 -0.0595
C9 0.0776 0.2630 -0.1788
O10 0.1773 0.1867 -0.2385
H11 -0.0524 -0.3292 0.2074
H12 0.0846 -0.3156 0.0796
H13 -0.0883 -0.3851 0.0480
H14 -0.0153 0.1046 0.1977
H15 -0.1557 0.0551 0.0846
H16 -0.0643 0.2965 -0.0261
H17 0.0753 0.3627 -0.2238
H18 0.1849 0.1027 -0.1756

Bond to hydrogen, length, relaxed length, force on H away from its neighbour:
C1–H11 0.1056 0.1087 1157
C1–H12 0.1192 0.1088 -2639
C1–H13 0.1130 0.1083 -1191
C5–H14 0.1061 0.1089 705
C5–H15 0.1051 0.1090 1258
C8–H16 0.1254 0.1079 -3382
C9–H17 0.1094 0.1081 -542
O10–H18 0.1052 0.0987 -1342